Reaction enthalpies from bond strengths, calculated (isolated molecules, 298.15 K, bond dissociation enthalpies in kcal/mol, from a machine-learned potential, ±0.6 kcal/mol)

CC(C)CC(=O)C=CCC(F)(F)F + [H][H] (hydrogen) → CC(C)CC=O + C=CCC(F)(F)F: ΔH -0.6 kcal/mol
  broken: C-C in CC(C)CC(=O)C=CCC(F)(F)F 95.9, H-H in [H][H] (hydrogen) 104.1
  formed: C-H in CC(C)CC=O 89.0, C-H in C=CCC(F)(F)F 111.6